Conformers (computed, gas phase, atoms numbered as in the SMILES, hydrogens last, from a machine-learned potential, ±0.1 kcal/mol)

**CC(C)(F)[C@@H]1CCC[C@H]1CN**

conformer: shape, energy above the lowest (kcal/mol)
1: C1-C2-C5-C6 -54°; C8-C9-C10-N11 176°; C9-C10-N11-H28 67°, 0.00
2: C1-C2-C5-C6 -53°; C8-C9-C10-N11 -69°; C9-C10-N11-H28 -58°, 0.10
3: C1-C2-C5-C6 -54°; C8-C9-C10-N11 -74°; C9-C10-N11-H28 62°, 0.37
4: C1-C2-C5-C6 179°; C8-C9-C10-N11 55°; C9-C10-N11-H28 -58°, 1.06
5: C1-C2-C5-C6 74°; C8-C9-C10-N11 68°; C9-C10-N11-H28 -54°, 1.07

**CC(C)[C@@H]1CCC[C@@]2(/N=N/c3cnoc3)CCCCC[C@@]2(S)C1**

1: C1-C2-C4-C5 -158°; C7-C8-N9-N10 103°; N9-N10-C11-C12 -171°; C20-C21-S22-H50 163°, 0.00
2: C1-C2-C4-C5 -158°; C7-C8-N9-N10 3°; N9-N10-C11-C12 4°; C20-C21-S22-H50 52°, 0.30
3: C1-C2-C4-C5 62°; C7-C8-N9-N10 32°; N9-N10-C11-C12 1°; C20-C21-S22-H50 39°, 0.52
4: C1-C2-C4-C5 -67°; C7-C8-N9-N10 73°; N9-N10-C11-C12 -1°; C20-C21-S22-H50 64°, 0.60
5: C1-C2-C4-C5 61°; C7-C8-N9-N10 98°; N9-N10-C11-C12 180°; C20-C21-S22-H50 -66°, 2.31